**Tautomers (computed, isolated molecules, 298.15 K, ±1.4 kJ/mol)**

tautomer A,tautomer B,ΔH (A to B) (kJ/mol),ΔG (A to B) (kJ/mol)
C=COCC(=C)O,C=COCC(C)=O,-47.0,-48.3
C=COC=C(C)O,C=COCC(C)=O,-33.2,-33.3